**Enthalpies of isomers of C10H13BrO (calculated, isolated molecules, 298.15 K, ±0.01 eV)**

{"isomer": "C#C[C@@H]1CC[C@H](C(C)=O)C[C@H]1Br", "delta_h_relative_to_the_lowest_isomer_listed_ev": 0.000}
{"isomer": "C#C[C@@H]1CC[C@@H](C(C)=O)C[C@@H]1Br", "delta_h_relative_to_the_lowest_isomer_listed_ev": 0.028}
{"isomer": "C#C[C@@H]1CC[C@@H](C(C)=O)C[C@H]1Br", "delta_h_relative_to_the_lowest_isomer_listed_ev": 0.043}